Computed reaction thermochemistry (gas phase, 298.15 K, machine-learned potential, ±3 kJ/mol)

reaction: reaction enthalpy (kJ/mol)
CC(=O)NC1CC(=O)N(Cl)C1 + C (methane) = CC (ethane) + O=CNC1CC(=O)N(Cl)C1: 39
CC(=O)NC1CC(=O)N(Cl)C1 + O (water) = CC(=O)O (acetic acid) + NC1CC(=O)N(Cl)C1: 22
CC(=O)NC1CC(=O)N(Cl)C1 + ClCl (chlorine) = O=C(CCl)NC1CC(=O)N(Cl)C1 + Cl (hydrogen chloride): -111
CC(=O)NC1CC(=O)N(Cl)C1 + ClCl (chlorine) = CC(=O)NC1CC(=O)N(Cl)C1Cl + Cl (hydrogen chloride): -134
CC(=O)NC1CC(=O)N(F)C1 + ClCl (chlorine) = CC(=O)NC1(Cl)CC(=O)N(F)C1 + Cl (hydrogen chloride): -117
CC(=O)NC1CC(=O)N(F)C1 + ClCl (chlorine) = CC(=O)NC1CN(F)C(=O)C1Cl + Cl (hydrogen chloride): -107
CC(=O)NC1CC(=O)N(F)C1 + O (water) = CC(=O)O (acetic acid) + NC1CC(=O)N(F)C1: 20
CC(=O)NC1CC(=O)N(F)C1 + C (methane) = CC (ethane) + O=CNC1CC(=O)N(F)C1: 39
CC(=O)NC1CC(=O)N(N(C)C)C1 + O (water) = CC(=O)O (acetic acid) + CN(C)N1CC(N)CC1=O: 23
CC(=O)NC1CC(=O)N(N(C)C)C1 + ClCl (chlorine) = CC(=O)NC1CC(=O)N(N(C)CCl)C1 + Cl (hydrogen chloride): -128
CC(=O)NC1CC(=O)N(N(C)C)C1 + C (methane) = CC (ethane) + CN(C)N1CC(NC=O)CC1=O: 38
CC(=O)NC1CC(=O)N(N(C)C)C1 + ClCl (chlorine) = CC(=O)NC1CC(=O)N(N(C)C)C1Cl + Cl (hydrogen chloride): -141